# Conformers (calculated, isolated molecules, atoms numbered as in the SMILES, hydrogens last, machine-learned potential, ±0.1 kcal/mol)

## CC(=O)OC[C@](O)(C#N)C(=O)O

| conformer | shape | energy above the lowest (kcal/mol) |
| --- | --- | --- |
| 1 | C1-C2-O4-C5 -177°; C2-O4-C5-C6 77°; O4-C5-C6-O7 119°; C5-C6-O7-H18 133°; C5-C6-C10-O11 -126°; hydrogen bond O7-H···O11 1.93 Å; hydrogen bond O12-H···O3 1.69 Å | 0.00 |
| 2 | C1-C2-O4-C5 -179°; C2-O4-C5-C6 -68°; O4-C5-C6-O7 90°; C5-C6-O7-H18 -39°; C5-C6-C10-O11 53°; hydrogen bond O7-H···O3 1.77 Å; hydrogen bond O12-H···O7 1.86 Å | 0.13 |
| 3 | C1-C2-O4-C5 171°; C2-O4-C5-C6 86°; O4-C5-C6-O7 -64°; C5-C6-O7-H18 -8°; C5-C6-C10-O11 56°; hydrogen bond O7-H···O3 1.83 Å; hydrogen bond O12-H···O7 1.89 Å | 0.74 |
| 4 | C1-C2-O4-C5 -180°; C2-O4-C5-C6 -94°; O4-C5-C6-O7 -56°; C5-C6-O7-H18 100°; C5-C6-C10-O11 -99°; hydrogen bond O7-H···O11 2.08 Å | 1.34 |
| 5 | C1-C2-O4-C5 -179°; C2-O4-C5-C6 177°; O4-C5-C6-O7 -69°; C5-C6-O7-H18 127°; C5-C6-C10-O11 -125°; hydrogen bond O7-H···O11 2.04 Å | 1.40 |

## CC(=O)OC[C@](O)(C#N)[N+](=O)[O-]

| conformer | shape | energy above the lowest (kcal/mol) |
| --- | --- | --- |
| 1 | C1-C2-O4-C5 175°; C2-O4-C5-C6 75°; O4-C5-C6-O7 -83°; C5-C6-O7-H18 32°; C5-C6-N10-O11 -101°; hydrogen bond O7-H···O3 1.79 Å | 0.00 |
| 2 | C1-C2-O4-C5 -175°; C2-O4-C5-C6 -86°; O4-C5-C6-O7 59°; C5-C6-O7-H18 25°; C5-C6-N10-O11 77°; hydrogen bond O7-H···O3 1.97 Å | 1.48 |
| 3 | C1-C2-O4-C5 179°; C2-O4-C5-C6 177°; O4-C5-C6-O7 -64°; C5-C6-O7-H18 139°; C5-C6-N10-O11 -131°; hydrogen bond O7-H···O11 1.96 Å | 2.21 |
| 4 | C1-C2-O4-C5 176°; C2-O4-C5-C6 -104°; O4-C5-C6-O7 -50°; C5-C6-O7-H18 52°; C5-C6-N10-O11 -92° | 2.30 |
| 5 | C1-C2-O4-C5 180°; C2-O4-C5-C6 -68°; O4-C5-C6-O7 -21°; C5-C6-O7-H18 147°; C5-C6-N10-O11 -137°; hydrogen bond O7-H···O11 1.96 Å | 3.36 |

## CC(=O)OC[C@](O)(F)C#N

| conformer | shape | energy above the lowest (kcal/mol) |
| --- | --- | --- |
| 1 | C1-C2-O4-C5 175°; C2-O4-C5-C6 86°; O4-C5-C6-O7 -58°; C5-C6-O7-H16 -22°; hydrogen bond O7-H···O3 1.93 Å | 0.00 |
| 2 | C1-C2-O4-C5 174°; C2-O4-C5-C6 86°; O4-C5-C6-O7 -59°; C5-C6-O7-H16 -22°; hydrogen bond O7-H···O3 1.93 Å | 0.02 |
| 3 | C1-C2-O4-C5 -173°; C2-O4-C5-C6 -76°; O4-C5-C6-O7 83°; C5-C6-O7-H16 -30°; hydrogen bond O7-H···O3 1.78 Å | 0.52 |
| 4 | C1-C2-O4-C5 180°; C2-O4-C5-C6 -179°; O4-C5-C6-O7 -179°; C5-C6-O7-H16 174° | 2.15 |
| 5 | C1-C2-O4-C5 -177°; C2-O4-C5-C6 109°; O4-C5-C6-O7 -177°; C5-C6-O7-H16 177° | 2.38 |

## CC(C)(C)[C@](O)(C#N)CC(F)(F)F

| conformer | shape | energy above the lowest (kcal/mol) |
| --- | --- | --- |
| 1 | C1-C2-C5-O6 175°; C2-C5-O6-H23 180°; C2-C5-C9-C10 171°; C5-C9-C10-F11 -75° | 0.00 |
| 2 | C1-C2-C5-O6 64°; C2-C5-O6-H23 -169°; C2-C5-C9-C10 -163°; C5-C9-C10-F11 -162° | 0.76 |
| 3 | C1-C2-C5-O6 -68°; C2-C5-O6-H23 -64°; C2-C5-C9-C10 63°; C5-C9-C10-F11 -81° | 3.15 |

## CC(C)(C)[C@](O)(C#N)CCC#N

| conformer | shape | energy above the lowest (kcal/mol) |
| --- | --- | --- |
| 1 | C1-C2-C5-O6 -63°; C2-C5-O6-H22 -62°; C2-C5-C9-C10 177°; C5-C9-C10-C11 179° | 0.00 |
| 2 | C1-C2-C5-O6 -65°; C2-C5-O6-H22 -180°; C2-C5-C9-C10 164°; C5-C9-C10-C11 58° | 0.33 |
| 3 | C1-C2-C5-O6 56°; C2-C5-O6-H22 57°; C2-C5-C9-C10 177°; C5-C9-C10-C11 174° | 2.16 |
| 4 | C1-C2-C5-O6 61°; C2-C5-O6-H22 80°; C2-C5-C9-C10 -171°; C5-C9-C10-C11 79° | 2.24 |
| 5 | C1-C2-C5-O6 -65°; C2-C5-O6-H22 -68°; C2-C5-C9-C10 172°; C5-C9-C10-C11 -90° | 2.64 |

## CC(C)(C)[C@](O)(C#N)CN

| conformer | shape | energy above the lowest (kcal/mol) |
| --- | --- | --- |
| 1 | C1-C2-C5-O6 -61°; C2-C5-O6-H20 161°; C2-C5-C9-N10 -173°; C5-C9-N10-H23 160°; hydrogen bond O6-H···N10 2.08 Å | 0.00 |
| 2 | C1-C2-C5-O6 171°; C2-C5-O6-H20 106°; C2-C5-C9-N10 -90°; C5-C9-N10-H23 91°; hydrogen bond O6-H···N10 1.92 Å | 3.17 |
| 3 | C1-C2-C5-O6 -59°; C2-C5-O6-H20 -175°; C2-C5-C9-N10 -177°; C5-C9-N10-H23 -56° | 3.63 |
| 4 | C1-C2-C5-O6 177°; C2-C5-O6-H20 -71°; C2-C5-C9-N10 176°; C5-C9-N10-H23 66° | 4.77 |